Computed effects of one substituent (isolated molecules, 298.15 K, ±0.6 kcal/mol)

Bond dissociation enthalpy:

substituent: molecule; product; bond dissociation enthalpy (kcal/mol)
4-cyanophenyl: N#Cc1ccc(COC(=S)CBr)cc1; [CH2]c1ccc(C#N)cc1 + [O]C(=S)CBr; 49.9
4-nitrophenyl: O=[N+]([O-])c1ccc(COC(=S)CBr)cc1; [CH2]c1ccc([N+](=O)[O-])cc1 + [O]C(=S)CBr; 49.9
dihydroxyboryl: OB(O)COC(=S)CBr; [CH2]B(O)O + [O]C(=S)CBr; 59.7
carbamoyl: NC(=O)COC(=S)CBr; [CH2]C(N)=O + [O]C(=S)CBr; 59.8
H: COC(=S)CBr; [CH3] + [O]C(=S)CBr; 62.0

H: CC(=O)OC(C)CS(C)(=O)=O; C[C]=O + CC([O])CS(C)(=O)=O; 101.2
cyclobutyl: CC(CS(C)(=O)=O)OC(=O)CC1CCC1; CC([O])CS(C)(=O)=O + O=[C]CC1CCC1; 101.4
trimethylsilyl: CC(CS(C)(=O)=O)OC(=O)C[Si](C)(C)C; CC([O])CS(C)(=O)=O + C[Si](C)(C)C[C]=O; 101.4
propargyl: C#CCCC(=O)OC(C)CS(C)(=O)=O; C#CCC[C]=O + CC([O])CS(C)(=O)=O; 101.6
methoxymethyl: COCCC(=O)OC(C)CS(C)(=O)=O; COCC[C]=O + CC([O])CS(C)(=O)=O; 102.9

Proton affinity:

substituent: molecule; product; proton affinity (kcal/mol)
nitro: O=[N+]([O-])c1nccc(Cc2ccccc2)n1; O=[N+]([O-])c1nccc(Cc2ccccc2)[nH+]1; 211.7
H: c1ccc(Cc2ccncn2)cc1; c1ccc(Cc2ccnc[nH+]2)cc1; 223.0
formyl: O=Cc1nccc(Cc2ccccc2)n1; O=Cc1nccc(Cc2ccccc2)[nH+]1; 223.0
ethyl: CCc1nccc(Cc2ccccc2)n1; CCc1nccc(Cc2ccccc2)[nH+]1; 228.4
methoxymethyl: COCc1nccc(Cc2ccccc2)n1; COCc1nccc(Cc2ccccc2)[nH+]1; 233.8